Reaction energies, computed (gas phase, 298.15 K, ±0.7 kcal/mol):

reaction: heat of reaction (kcal/mol) | Gibbs energy of reaction (kcal/mol)
NC(C=O)C(=O)OCC(F)(F)F + water (O) -> NC(C=O)C(=O)O + OCC(F)(F)F: -0.7 | -1.7
NC(C=O)C(=O)OCC(F)(F)F + chlorine (ClCl) -> NC(Cl)(C=O)C(=O)OCC(F)(F)F + hydrogen chloride (Cl): -29.8 | -28.8
N#Cc1ccc(C2CN2)cc1 + chlorine (ClCl) -> N#Cc1ccc(C2CN2)c(Cl)c1 + hydrogen chloride (Cl): -28.4 | -27.8
N#Cc1ccc(C2CN2)cc1 + nitric acid (O[N+](=O)[O-]) -> N#Cc1ccc(C2CN2)cc1[N+](=O)[O-] + water (O): -23.8 | -22.2
CC(N)C(=O)NCN(C)C + methane (C) -> ethane (CC) + CN(C)CNC(=O)CN: 5.9 | 4.6
CC(N)C(=O)NCN(C)C + chlorine (ClCl) -> CC(N)C(=O)NC(Cl)N(C)C + hydrogen chloride (Cl): -33.5 | -33.1
CC(C)(C)C(O)C(=O)OCC#N + water (O) -> CC(C)(C)C(O)C(=O)OCC(N)=O: -22.5 | -11.3
CC(C)(C)C(O)C(=O)OCC#N + water (O) -> CC(C)(C)C(O)C(=O)O + N#CCO: 2.5 | 0.9
C#CC(C)(C)CC + methane (C) -> isopropylacetylene (C#CC(C)C) + propane (CCC): 4.8 | 2.7
C#CC(C)(C)CC + chlorine (ClCl) -> C#CC(C)(C)CCCl + hydrogen chloride (Cl): -28.3 | -28.1
c1coc(-n2ccnn2)c1 + nitric acid (O[N+](=O)[O-]) -> O=[N+]([O-])c1cn(-c2ccco2)nn1 + water (O): -23.5 | -22.3
c1coc(-n2ccnn2)c1 + chlorine (ClCl) -> Clc1ccc(-n2ccnn2)o1 + hydrogen chloride (Cl): -25.5 | -25.0
COCC=CC(=O)OCc1ccc(C)cc1 + hydrogen chloride (Cl) -> COCCC(Cl)C(=O)OCc1ccc(C)cc1: -11.5 | 0.1
COCC=CC(=O)OCc1ccc(C)cc1 + hydrogen ([H][H]) -> COCCCC(=O)OCc1ccc(C)cc1: -29.0 | -20.0